Distorted molecules: calculated positions (Å) and forces (eV/Å, ±0.009); atoms in the order of the SMILES, hydrogens last

O=[N+]([O-])c1ccc([C@H]2CCC=C2C(F)F)cc1

Energy above the relaxed shape: 0.38 eV

Positions:
O1 1.17 -2.70 4.33
N2 0.80 -2.96 3.20
O3 0.54 -4.11 2.89
C4 0.70 -1.88 2.23
C5 1.05 -0.62 2.59
C6 0.93 0.38 1.65
C7 0.47 0.12 0.35
C8 0.38 1.22 -0.67
C9 1.09 0.92 -2.04
C10 -0.02 0.56 -3.03
C11 -1.27 1.02 -2.37
C12 -1.07 1.40 -1.12
C13 -2.11 1.87 -0.08
F14 -1.71 3.08 0.36
F15 -3.30 2.05 -0.74
C16 0.15 -1.22 0.04
C17 0.24 -2.24 0.95
H18 1.40 -0.47 3.59
H19 1.21 1.35 1.89
H20 0.75 2.16 -0.25
H21 1.60 1.84 -2.34
H22 1.81 0.15 -1.92
H23 -0.11 -0.49 -3.23
H24 0.09 1.07 -3.99
H25 -2.27 1.07 -2.88
H26 -2.25 1.16 0.71
H27 -0.24 -1.44 -0.98
H28 -0.01 -3.26 0.70

Forces:
O1 0.34 0.98 0.90
N2 0.26 -0.73 0.43
O3 -0.37 0.00 -1.00
C4 -0.69 -2.25 -0.79
C5 0.01 0.49 -0.04
C6 -0.43 -1.15 -0.98
C7 0.51 -0.66 0.79
C8 -0.60 -0.09 -0.88
C9 -0.33 0.54 0.81
C10 -0.25 0.52 -0.76
C11 -1.66 0.37 -0.55
C12 -0.31 0.26 1.80
C13 0.77 -0.31 -3.10
F14 -0.07 0.30 0.66
F15 0.15 -0.06 0.54
C16 -0.65 0.77 -1.57
C17 0.30 0.30 0.67
H18 0.16 0.29 0.43
H19 0.44 1.73 0.44
H20 0.11 -0.06 0.18
H21 -0.05 -0.11 -0.12
H22 0.56 -0.49 0.00
H23 0.25 -0.46 -0.13
H24 0.17 -0.23 0.11
H25 1.13 -0.17 0.56
H26 -0.16 -0.10 0.72
H27 0.36 0.13 0.70
H28 0.08 0.21 0.21

C=C(C)CC(=O)CCl

Energy above the relaxed shape: 0.44 eV

Positions:
C1 0.13 -0.88 -1.73
C2 -0.42 0.05 -0.95
C3 -1.90 0.22 -0.81
C4 0.44 0.98 -0.12
C5 0.37 0.54 1.33
O6 -0.47 1.09 2.20
C7 1.25 -0.62 1.75
Cl8 2.97 -0.23 1.53
H9 1.21 -0.98 -1.82
H10 -0.48 -1.56 -2.31
H11 -2.20 1.21 -1.16
H12 -2.20 0.16 0.24
H13 -2.44 -0.53 -1.38
H14 0.06 2.00 -0.18
H15 1.47 0.95 -0.47
H16 1.04 -1.50 1.14
H17 1.08 -0.83 2.80

Forces:
C1 0.04 -0.01 0.00
C2 -0.09 -0.02 0.02
C3 -0.02 -0.01 0.01
C4 -0.20 0.11 0.38
C5 -3.43 2.19 3.60
O6 4.05 -2.63 -4.18
C7 -0.36 0.33 0.18
Cl8 -0.01 0.02 -0.01
H9 0.00 0.00 0.00
H10 -0.01 0.01 -0.01
H11 0.00 0.00 0.00
H12 0.02 0.01 -0.01
H13 0.01 0.01 0.00
H14 -0.01 0.01 -0.02
H15 0.00 -0.02 0.06
H16 -0.03 0.02 -0.02
H17 0.01 -0.01 0.00

CO/C(Cc1ccc(Cl)cc1)=N/CN(C)C

Energy above the relaxed shape: 0.40 eV

Positions:
C1 1.85 -2.93 -0.78
O2 1.47 -2.36 0.45
C3 1.41 -0.97 0.46
C4 0.91 -0.52 1.86
C5 -0.53 -0.14 1.79
C6 -0.96 1.09 2.26
C7 -2.31 1.46 2.23
C8 -3.23 0.52 1.79
Cl9 -4.92 0.91 1.77
C10 -2.84 -0.72 1.30
C11 -1.48 -1.09 1.32
N12 1.67 -0.34 -0.61
C13 1.52 1.11 -0.59
N14 0.72 1.58 -1.73
C15 -0.63 1.11 -1.69
C16 1.36 1.25 -2.98
H17 1.79 -4.01 -0.61
H18 1.11 -2.63 -1.55
H19 2.83 -2.61 -1.10
H20 1.15 -1.32 2.52
H21 1.54 0.34 2.10
H22 -0.25 1.80 2.61
H23 -2.67 2.40 2.56
H24 -3.58 -1.48 1.00
H25 -1.14 -2.05 1.00
H26 1.01 1.50 0.29
H27 2.55 1.53 -0.67
H28 -0.65 -0.02 -1.83
H29 -1.10 1.37 -0.71
H30 -1.18 1.56 -2.46
H31 1.40 0.21 -3.18
H32 0.83 1.76 -3.82
H33 2.39 1.66 -3.04

Forces:
C1 -1.33 -0.30 -0.46
O2 0.14 1.50 0.55
C3 -0.33 -1.73 0.01
C4 1.06 0.65 -2.03
C5 -1.06 -1.23 0.02
C6 -0.46 0.46 -0.20
C7 -0.13 -1.64 -0.40
C8 0.15 0.39 -0.22
Cl9 -0.05 0.06 0.05
C10 0.82 -1.29 0.08
C11 -0.21 1.95 0.62
N12 -0.14 0.01 1.02
C13 -0.10 0.55 -0.73
N14 1.26 0.47 0.70
C15 0.21 -1.69 1.46
C16 0.42 1.64 -1.17
H17 0.25 0.26 -0.22
H18 0.53 -0.29 0.23
H19 0.43 0.03 -0.04
H20 -0.08 -0.51 0.53
H21 -0.09 0.18 0.41
H22 0.37 0.23 0.18
H23 -0.02 0.83 0.32
H24 0.16 0.53 0.04
H25 -0.04 -0.35 -0.18
H26 0.21 -0.13 0.11
H27 -0.71 -0.07 0.02
H28 -0.31 0.94 0.21
H29 0.32 -0.26 -0.70
H30 -0.76 0.56 -0.99
H31 -0.03 -1.04 -0.18
H32 0.06 -0.43 0.54
H33 -0.52 -0.26 0.40

O=CCSC[C@H]1CO1

Energy above the relaxed shape: 8.94 eV

Positions:
O1 -1.58 -0.26 1.50
C2 -0.66 -0.02 2.18
C3 0.58 -0.89 1.37
S4 1.54 0.57 0.99
C5 0.44 1.08 -0.42
C6 0.31 0.20 -1.66
C7 -0.83 -0.63 -1.46
O8 -0.74 0.26 -2.61
H9 -0.57 0.66 3.00
H10 1.17 -0.88 2.26
H11 0.42 -1.38 0.79
H12 1.04 1.88 -0.93
H13 -0.63 1.62 -0.08
H14 1.33 -0.12 -2.04
H15 -0.73 -1.74 -2.09
H16 -1.41 -0.66 -0.84

Forces:
O1 -5.72 1.02 -0.75
C2 3.84 -3.95 -3.34
C3 6.16 21.49 24.47
S4 -1.08 0.58 -3.36
C5 -0.38 4.69 -1.15
C6 1.64 -1.38 1.94
C7 11.85 -6.43 -17.05
O8 -0.46 1.98 1.62
H9 0.41 0.44 0.68
H10 0.95 -3.15 0.88
H11 -5.91 -17.36 -19.43
H12 -0.40 0.48 1.16
H13 2.75 -1.76 -0.82
H14 -1.58 0.06 0.39
H15 -0.39 2.57 2.51
H16 -11.69 0.70 12.25